Conformers (computed, isolated molecules, atoms numbered as in the SMILES, hydrogens last, machine-learned potential, ±0.1 kcal/mol):

CC#C[C@](O)(CC(F)F)OC

conformer: shape | energy above the lowest (kcal/mol)
- 1: C3-C4-O5-H15 -168°; C3-C4-C6-C7 -170°; C4-C6-C7-F8 -178°; C3-C4-O10-C11 -58° | 0.00
- 2: C3-C4-O5-H15 23°; C3-C4-C6-C7 -70°; C4-C6-C7-F8 -173°; C3-C4-O10-C11 -61° | 1.48
- 3: C3-C4-O5-H15 -166°; C3-C4-C6-C7 69°; C4-C6-C7-F8 81°; C3-C4-O10-C11 -56° | 1.57
- 4: C3-C4-O5-H15 -179°; C3-C4-C6-C7 -61°; C4-C6-C7-F8 160°; C3-C4-O10-C11 -55° | 2.65
- 5: C3-C4-O5-H15 28°; C3-C4-C6-C7 176°; C4-C6-C7-F8 85°; C3-C4-O10-C11 -61° | 2.72

CC#C[C@](O)(CCC)OC

- 1: C3-C4-O5-H14 28°; C3-C4-C6-C7 -63°; C4-C6-C7-C8 179°; C3-C4-O9-C10 -61° | 0.00
- 2: C3-C4-O5-H14 -175°; C3-C4-C6-C7 -55°; C4-C6-C7-C8 -75°; C3-C4-O9-C10 -54° | 1.17
- 3: C3-C4-O5-H14 63°; C3-C4-C6-C7 -177°; C4-C6-C7-C8 -180°; C3-C4-O9-C10 61° | 1.34
- 4: C3-C4-O5-H14 26°; C3-C4-C6-C7 -76°; C4-C6-C7-C8 65°; C3-C4-O9-C10 -61° | 1.39
- 5: C3-C4-O5-H14 30°; C3-C4-C6-C7 -52°; C4-C6-C7-C8 -69°; C3-C4-O9-C10 -61° | 1.57

CC#C[C@](O)(CCl)OC

- 1: C3-C4-O5-H13 -169°; C3-C4-C6-Cl7 173°; C3-C4-O8-C9 -60° | 0.00
- 2: C3-C4-O5-H13 -54°; C3-C4-C6-Cl7 64°; C3-C4-O8-C9 -58° | 1.21
- 3: C3-C4-O5-H13 46°; C3-C4-C6-Cl7 -67°; C3-C4-O8-C9 176° | 2.52
- 4: C3-C4-O5-H13 178°; C3-C4-C6-Cl7 -180°; C3-C4-O8-C9 64° | 2.79
- 5: C3-C4-O5-H13 27°; C3-C4-C6-Cl7 176°; C3-C4-O8-C9 -65° | 3.37

18
CC#C[C@](O)(CCl)OC conformer 1, 0.00 kcal/mol
C -0.271 -2.354 -2.217
C -0.063 -1.227 -1.315
C 0.092 -0.285 -0.579
C 0.344 0.820 0.363
O -0.163 1.989 -0.216
C 1.852 0.913 0.589
Cl 2.262 2.356 1.549
O -0.217 0.572 1.622
C -1.626 0.389 1.607
H -1.166 -2.907 -1.938
H 0.577 -3.036 -2.182
H -0.389 -2.007 -3.242
H 0.157 2.719 0.328
H 2.358 1.003 -0.365
H 2.197 0.041 1.133
H -2.129 1.256 1.183
H -1.894 -0.502 1.037
H -1.921 0.262 2.643

18
CC#C[C@](O)(CCl)OC conformer 2, 1.21 kcal/mol
C 0.577 1.988 2.380
C 0.266 1.154 1.225
C 0.010 0.465 0.269
C -0.325 -0.361 -0.910
O 0.574 -0.109 -1.966
C -1.766 -0.132 -1.358
Cl -2.003 1.539 -1.913
O -0.283 -1.722 -0.634
C 0.974 -2.192 -0.162
H 1.355 1.528 2.986
H -0.306 2.126 3.001
H 0.927 2.967 2.061
H 0.580 0.840 -2.123
H -2.452 -0.315 -0.538
H -1.968 -0.795 -2.192
H 0.854 -3.261 -0.017
H 1.756 -2.001 -0.893
H 1.230 -1.718 0.785

18
CC#C[C@](O)(CCl)OC conformer 3, 2.52 kcal/mol
C -0.484 -0.436 -3.519
C -0.224 -0.345 -2.087
C -0.016 -0.247 -0.905
C 0.247 -0.178 0.538
O 1.256 -1.092 0.915
C -0.958 -0.653 1.353
Cl -2.337 0.446 1.198
O 0.625 1.142 0.799
C 0.835 1.447 2.171
H -0.057 -1.348 -3.931
H -0.047 0.413 -4.040
H -1.554 -0.442 -3.711
H 1.972 -1.002 0.281
H -1.260 -1.631 0.995
H -0.685 -0.717 2.401
H 1.298 2.428 2.189
H 1.500 0.722 2.640
H -0.111 1.493 2.712

18
CC#C[C@](O)(CCl)OC conformer 4, 2.79 kcal/mol
C 1.010 2.252 -2.179
C 0.813 1.230 -1.157
C 0.680 0.396 -0.298
C 0.451 -0.648 0.716
O 1.672 -0.963 1.297
C -0.139 -1.866 -0.009
Cl -0.455 -3.190 1.137
O -0.378 -0.196 1.759
C -1.700 0.148 1.389
H 0.411 3.134 -1.959
H 0.723 1.878 -3.159
H 2.055 2.551 -2.217
H 1.485 -1.625 1.973
H 0.583 -2.220 -0.737
H -1.074 -1.621 -0.502
H -1.706 0.830 0.536
H -2.295 -0.738 1.159
H -2.133 0.648 2.249

CC#C[C@](O)(CS)OC

- 1: C3-C4-O5-H13 -165°; C3-C4-C6-S7 173°; C4-C6-S7-H16 64°; C3-C4-O8-C9 -61° | 0.00
- 2: C3-C4-O5-H13 21°; C3-C4-C6-S7 -61°; C4-C6-S7-H16 -61°; C3-C4-O8-C9 -60° | 3.13
- 3: C3-C4-O5-H13 51°; C3-C4-C6-S7 -67°; C4-C6-S7-H16 54°; C3-C4-O8-C9 174° | 4.10
- 4: C3-C4-O5-H13 25°; C3-C4-C6-S7 -61°; C4-C6-S7-H16 72°; C3-C4-O8-C9 -59° | 4.17
- 5: C3-C4-O5-H13 25°; C3-C4-C6-S7 178°; C4-C6-S7-H16 62°; C3-C4-O8-C9 -65° | 4.31

19
CC#C[C@](O)(CS)OC conformer 1, 0.00 kcal/mol
C 1.942 -2.042 1.964
C 1.014 -1.262 1.153
C 0.238 -0.612 0.498
C -0.669 0.156 -0.372
O -1.857 0.367 0.335
C -0.914 -0.626 -1.665
S -2.182 0.137 -2.704
O -0.083 1.368 -0.782
C 0.243 2.247 0.285
H 1.795 -1.834 3.022
H 1.790 -3.108 1.801
H 2.971 -1.802 1.707
H -2.507 0.646 -0.324
H -1.289 -1.615 -1.411
H 0.019 -0.726 -2.211
H -1.510 1.270 -2.931
H 0.705 3.117 -0.170
H 0.946 1.775 0.973
H -0.651 2.545 0.831

19
CC#C[C@](O)(CS)OC conformer 2, 3.13 kcal/mol
C 0.228 2.308 -2.271
C 0.262 1.343 -1.177
C 0.293 0.523 -0.293
C 0.343 -0.458 0.806
O 0.538 0.210 2.038
C 1.509 -1.429 0.672
S 1.481 -2.442 -0.818
O -0.811 -1.252 0.848
C -2.018 -0.537 1.037
H 1.113 2.204 -2.895
H 0.194 3.326 -1.890
H -0.650 2.146 -2.893
H 0.265 1.123 1.933
H 2.432 -0.857 0.637
H 1.514 -2.050 1.564
H 0.319 -3.046 -0.553
H -2.815 -1.273 1.009
H -2.026 -0.034 2.005
H -2.170 0.194 0.240

19
CC#C[C@](O)(CS)OC conformer 3, 4.10 kcal/mol
C -2.959 0.913 -1.758
C -1.828 0.441 -0.968
C -0.890 0.039 -0.326
C 0.232 -0.430 0.504
O -0.212 -1.351 1.478
C 0.816 0.721 1.327
S 1.629 2.002 0.353
O 1.134 -1.028 -0.385
C 2.362 -1.439 0.198
H -3.869 0.386 -1.477
H -3.120 1.977 -1.599
H -2.780 0.748 -2.819
H -0.732 -2.018 1.020
H 1.570 0.322 2.003
H 0.016 1.141 1.929
H 0.591 2.241 -0.457
H 2.840 -2.081 -0.534
H 2.194 -2.000 1.117
H 3.007 -0.582 0.393

19
CC#C[C@](O)(CS)OC conformer 4, 4.17 kcal/mol
C -0.816 0.924 -2.890
C -0.472 0.619 -1.505
C -0.177 0.359 -0.364
C 0.178 0.064 1.038
O -0.807 0.599 1.903
C 1.484 0.737 1.447
S 2.939 0.237 0.508
O 0.352 -1.303 1.257
C -0.782 -2.100 0.973
H 0.055 1.294 -3.426
H -1.594 1.684 -2.935
H -1.177 0.032 -3.399
H -1.630 0.677 1.416
H 1.351 1.813 1.398
H 1.673 0.455 2.482
H 2.608 0.876 -0.620
H -0.481 -3.127 1.154
H -1.615 -1.849 1.631
H -1.088 -1.991 -0.069

CC#CC[C@](N)(O)OC

- 1: C3-C4-C5-N6 -63°; C4-C5-N6-H15 75°; C4-C5-O7-H17 168°; C4-C5-O8-C9 53° | 0.00
- 2: C3-C4-C5-N6 171°; C4-C5-N6-H15 48°; C4-C5-O7-H17 -46°; C4-C5-O8-C9 176° | 0.54
- 3: C3-C4-C5-N6 170°; C4-C5-N6-H15 80°; C4-C5-O7-H17 -48°; C4-C5-O8-C9 177° | 0.65
- 4: C3-C4-C5-N6 58°; C4-C5-N6-H15 50°; C4-C5-O7-H17 -45°; C4-C5-O8-C9 178° | 1.38
- 5: C3-C4-C5-N6 60°; C4-C5-N6-H15 -168°; C4-C5-O7-H17 -82°; C4-C5-O8-C9 -62° | 1.53